## Binding of pairs of molecules, computed (isolated molecules, best geometry found, against the relaxed molecules far apart, machine-learned potential, ±0.4 kJ/mol)

{"pair": "methanethiol, CS with cyclopentadiene, C1=CCC=C1", "interaction_energy_kj_per_mol": -13, "closest_contact": "H···H 2.57 Å"}
{"pair": "FCCBr with ammonia, N", "interaction_energy_kj_per_mol": -19, "closest_contact": "F···H 2.34 Å"}
{"pair": "[C-]#[N+]CSC with chlorobenzene, Clc1ccccc1", "interaction_energy_kj_per_mol": -23, "closest_contact": "H···Cl 2.86 Å"}
{"pair": "CSC(C)=C=O with uracil, O=c1cc[nH]c(=O)[nH]1", "interaction_energy_kj_per_mol": -25, "closest_contact": "H···H 2.71 Å"}
{"pair": "CC(C)(O)C#N with water, O", "interaction_energy_kj_per_mol": -39, "closest_contact": "H···O 1.94 Å"}
{"pair": "O=C=NCBr with trimethylamine, CN(C)C", "interaction_energy_kj_per_mol": -42, "closest_contact": "H···H 2.46 Å"}